## Dissociation curves, computed (isolated molecules, molecules kept rigid in the shapes that they have in contact, zero with the same shapes far apart, from a machine-learned potential, ±0.1 kcal/mol)

### C/C(C#N)=C/F and c1cc[nH]c1, C···C

{"distance_angstrom": 2.86, "energy_kcal_per_mol": -3.4}
{"distance_angstrom": 3.06, "energy_kcal_per_mol": -6.1}
{"distance_angstrom": 3.26, "energy_kcal_per_mol": -6.7}
{"distance_angstrom": 3.46, "energy_kcal_per_mol": -6.3}
{"distance_angstrom": 3.66, "energy_kcal_per_mol": -5.6}
{"distance_angstrom": 3.96, "energy_kcal_per_mol": -4.5}
{"distance_angstrom": 4.26, "energy_kcal_per_mol": -3.5}
{"distance_angstrom": 4.76, "energy_kcal_per_mol": -2.3}
{"distance_angstrom": 5.26, "energy_kcal_per_mol": -1.5}
{"distance_angstrom": 6.26, "energy_kcal_per_mol": -0.8}
{"distance_angstrom": 7.26, "energy_kcal_per_mol": -0.4}
{"distance_angstrom": 9.26, "energy_kcal_per_mol": -0.2}

### COCCCN and COC=O, O···C

{"distance_angstrom": 2.58, "energy_kcal_per_mol": -1.8}
{"distance_angstrom": 2.78, "energy_kcal_per_mol": -3.9}
{"distance_angstrom": 2.98, "energy_kcal_per_mol": -4.4}
{"distance_angstrom": 3.18, "energy_kcal_per_mol": -4.1}
{"distance_angstrom": 3.38, "energy_kcal_per_mol": -3.6}
{"distance_angstrom": 3.68, "energy_kcal_per_mol": -2.7}
{"distance_angstrom": 3.98, "energy_kcal_per_mol": -2.0}
{"distance_angstrom": 4.48, "energy_kcal_per_mol": -1.2}
{"distance_angstrom": 4.98, "energy_kcal_per_mol": -0.7}
{"distance_angstrom": 5.98, "energy_kcal_per_mol": -0.3}
{"distance_angstrom": 6.98, "energy_kcal_per_mol": -0.1}
{"distance_angstrom": 8.98, "energy_kcal_per_mol": 0.0}

### NC=O and S=C=S, O···S

{"distance_angstrom": 2.70, "energy_kcal_per_mol": -1.0}
{"distance_angstrom": 2.90, "energy_kcal_per_mol": -2.2}
{"distance_angstrom": 3.10, "energy_kcal_per_mol": -2.4}
{"distance_angstrom": 3.30, "energy_kcal_per_mol": -2.3}
{"distance_angstrom": 3.50, "energy_kcal_per_mol": -2.0}
{"distance_angstrom": 3.80, "energy_kcal_per_mol": -1.5}
{"distance_angstrom": 4.10, "energy_kcal_per_mol": -1.1}
{"distance_angstrom": 4.60, "energy_kcal_per_mol": -0.6}
{"distance_angstrom": 5.10, "energy_kcal_per_mol": -0.4}
{"distance_angstrom": 6.10, "energy_kcal_per_mol": -0.2}
{"distance_angstrom": 7.10, "energy_kcal_per_mol": -0.1}
{"distance_angstrom": 9.10, "energy_kcal_per_mol": 0.0}

### CC(=S)C(F)F and CC(N)=O, C···O

{"distance_angstrom": 2.72, "energy_kcal_per_mol": -1.9}
{"distance_angstrom": 2.92, "energy_kcal_per_mol": -4.8}
{"distance_angstrom": 3.12, "energy_kcal_per_mol": -5.5}
{"distance_angstrom": 3.32, "energy_kcal_per_mol": -5.1}
{"distance_angstrom": 3.52, "energy_kcal_per_mol": -4.5}
{"distance_angstrom": 3.82, "energy_kcal_per_mol": -3.4}
{"distance_angstrom": 4.12, "energy_kcal_per_mol": -2.5}
{"distance_angstrom": 4.62, "energy_kcal_per_mol": -1.5}
{"distance_angstrom": 5.12, "energy_kcal_per_mol": -0.9}
{"distance_angstrom": 6.12, "energy_kcal_per_mol": -0.4}
{"distance_angstrom": 7.12, "energy_kcal_per_mol": -0.2}
{"distance_angstrom": 9.12, "energy_kcal_per_mol": -0.1}

### C#CCF and CF, C···F

{"distance_angstrom": 2.86, "energy_kcal_per_mol": -0.8}
{"distance_angstrom": 3.06, "energy_kcal_per_mol": -2.4}
{"distance_angstrom": 3.26, "energy_kcal_per_mol": -2.8}
{"distance_angstrom": 3.46, "energy_kcal_per_mol": -2.6}
{"distance_angstrom": 3.66, "energy_kcal_per_mol": -2.3}
{"distance_angstrom": 3.96, "energy_kcal_per_mol": -1.7}
{"distance_angstrom": 4.26, "energy_kcal_per_mol": -1.3}
{"distance_angstrom": 4.76, "energy_kcal_per_mol": -0.8}
{"distance_angstrom": 5.26, "energy_kcal_per_mol": -0.5}
{"distance_angstrom": 6.26, "energy_kcal_per_mol": -0.3}
{"distance_angstrom": 7.26, "energy_kcal_per_mol": -0.2}
{"distance_angstrom": 9.26, "energy_kcal_per_mol": -0.1}

### CC and NO, C···H

{"distance_angstrom": 2.10, "energy_kcal_per_mol": -0.4}
{"distance_angstrom": 2.30, "energy_kcal_per_mol": -1.7}
{"distance_angstrom": 2.50, "energy_kcal_per_mol": -2.0}
{"distance_angstrom": 2.70, "energy_kcal_per_mol": -1.8}
{"distance_angstrom": 2.90, "energy_kcal_per_mol": -1.5}
{"distance_angstrom": 3.20, "energy_kcal_per_mol": -1.1}
{"distance_angstrom": 3.50, "energy_kcal_per_mol": -0.7}
{"distance_angstrom": 4.00, "energy_kcal_per_mol": -0.4}
{"distance_angstrom": 4.50, "energy_kcal_per_mol": -0.2}
{"distance_angstrom": 5.50, "energy_kcal_per_mol": -0.1}
{"distance_angstrom": 6.50, "energy_kcal_per_mol": 0.0}
{"distance_angstrom": 8.50, "energy_kcal_per_mol": 0.0}